# Calculated proton affinities (isolated molecules, 298.15 K, ±0.6 kcal/mol)

## CC(=O)OCNC(=O)OCC(F)(F)F

| ion formed | atom | proton affinity (kcal/mol) |
| --- | --- | --- |
| CC(=[OH+])OCNC(=O)OCC(F)(F)F | O | 207.3 |
| CC(=O)OCNC(=[OH+])OCC(F)(F)F | O | 207.2 |

## CS(=O)(=O)c1cnc(S(C)(=O)=O)nc1

| ion formed | atom | proton affinity (kcal/mol) |
| --- | --- | --- |
| CS(=O)(=O)c1cnc(S(C)(=O)=O)[nH+]c1 | N | 204.2 |
| CS(=O)(=O)c1cnc(S(C)(=O)=[OH+])nc1 | O | 195.0 |
| CS(=O)(=O)c1ncc(S(C)(=O)=[OH+])cn1 | O | 182.3 |

## COC(=O)CC=Cc1cccc(OC(C)=O)c1

| ion formed | atom | proton affinity (kcal/mol) |
| --- | --- | --- |
| COC(=O)CC=Cc1cccc(OC(C)=[OH+])c1 | O | 213.2 |
| COC(=[OH+])CC=Cc1cccc(OC(C)=O)c1 | O | 210.1 |
| C[OH+]C(=O)CC=Cc1cccc(OC(C)=O)c1 | O | 200.7 |
| COC(=O)CC=Cc1cccc([OH+]C(C)=O)c1 | O | 191.6 |

## OB(O)C1=CC1

| ion formed | atom | proton affinity (kcal/mol) |
| --- | --- | --- |
| OB([OH2+])C1=CC1 | O | 181.4 |

## COCC(O)(O)Cc1ccccc1

| ion formed | atom | proton affinity (kcal/mol) |
| --- | --- | --- |
| C[OH+]CC(O)(O)Cc1ccccc1 | O | 204.7 |
| COCC(O)([OH2+])Cc1ccccc1 | O | 203.0 |

## C=Cc1cc(C)cc(C(=O)OC)c1

| ion formed | atom | proton affinity (kcal/mol) |
| --- | --- | --- |
| C=Cc1cc(C)cc(C(=[OH+])OC)c1 | O | 205.0 |

## CSCN=CCC(C)=O

| ion formed | atom | proton affinity (kcal/mol) |
| --- | --- | --- |
| CSC[NH+]=CCC(C)=O | N | 228.2 |
| C[SH+]CN=CCC(C)=O | S | 203.9 |

## CC(=O)OCNC(=O)c1cccc(C(N)=O)c1

| ion formed | atom | proton affinity (kcal/mol) |
| --- | --- | --- |
| CC(=O)OCNC(=[OH+])c1cccc(C(N)=O)c1 | O | 220.3 |
| CC(=O)OCNC(=O)c1cccc(C(N)=[OH+])c1 | O | 216.0 |

## C=CC(S)c1nnc(C(=O)C2CCOC2)o1

| ion formed | atom | proton affinity (kcal/mol) |
| --- | --- | --- |
| C=CC(S)c1n[nH+]c(C(=O)C2CCOC2)o1 | N | 215.6 |
| C=CC(S)c1[nH+]nc(C(=O)C2CCOC2)o1 | N | 208.5 |
| C=CC(S)c1nnc(C(=[OH+])C2CCOC2)o1 | O | 203.1 |
| C=CC([SH2+])c1nnc(C(=O)C2CCOC2)o1 | S | 186.7 |

## C=Cc1cnc(C(C)C)cn1

| ion formed | atom | proton affinity (kcal/mol) |
| --- | --- | --- |
| C=Cc1c[nH+]c(C(C)C)cn1 | N | 219.6 |
| C=Cc1cnc(C(C)C)c[nH+]1 | N | 218.6 |